Computed positions (Å), a relaxed molecule. Atoms in no particular order

Positions:
H1 -3.279 -0.349 -2.428
H2 -1.460 0.200 4.661
H3 3.593 0.435 0.707
C4 -0.413 -1.007 3.324
C5 -1.092 1.461 1.568
C6 2.969 0.255 -0.157
C7 1.791 -0.474 -0.015
C8 1.358 -0.222 -2.365
C9 -1.388 0.059 3.584
H10 -2.356 -0.294 3.227
C11 2.533 0.505 -2.508
H12 4.257 1.313 -1.511
C13 -1.005 1.341 2.893
C14 -0.319 -1.482 -0.969
H15 -0.788 1.327 -0.883
H16 2.818 0.882 -3.481
H17 -0.319 -2.363 -1.613
C18 -1.515 -0.632 -1.309
O19 -1.529 0.427 0.816
C20 -1.617 0.677 -0.589
H21 -0.622 2.166 3.470
H22 -2.328 -1.894 -2.787
N23 0.365 -1.831 3.094
H24 1.504 -0.859 0.955
C25 0.977 -0.721 -1.118
C26 3.342 0.747 -1.401
H27 -0.807 2.363 1.040
H28 -2.561 1.175 -0.817
H29 -0.406 -1.827 0.063
H30 0.726 -0.404 -3.225
C31 -2.423 -0.977 -2.223

Bonds of each atom but hydrogen, with their lengths:
C4: C9 1.468, N23 1.156
C5: C13 1.333, O19 1.351, H27 1.083
C6: H3 1.081, C7 1.393, C26 1.389
C7: C6 1.393, H24 1.082, C25 1.393
C8: C11 1.389, C25 1.396, H30 1.083
C9: H2 1.089, C4 1.468, H10 1.090, C13 1.506
C11: C8 1.389, H16 1.082, C26 1.392
C13: C5 1.333, C9 1.506, H21 1.077
C14: H17 1.091, C18 1.506, C25 1.510, H29 1.092
C18: C14 1.506, C20 1.497, C31 1.334
O19: C5 1.351, C20 1.430
C20: H15 1.094, C18 1.497, O19 1.430, H28 1.091
N23: C4 1.156
C25: C7 1.393, C8 1.396, C14 1.510
C26: C6 1.389, C11 1.392, H12 1.082
C31: H1 1.081, C18 1.334, H22 1.081

Double bonds: C5=C13, C18=C31
Triple bond: C4#N23
Aromatic bonds: C6:C7, C6:C26, C7:C25, C8:C11, C8:C25, C11:C26

SMILES: C=C(CO/C=C\CC#N)Cc1ccccc1

Atoms in the order of the SMILES: C31, C18, C20, O19, C5, C13, C9, C4, N23, C14, C25, C7, C6, C26, C11, C8